Calculated positions (Å) and forces (eV/Å, ±0.009), distorted molecules. Atoms in the order of the SMILES, hydrogens last

C=CCN(C)C(=O)CCOC

Energy above the relaxed shape: 1.741 eV

atom x y z Fx Fy Fz
C1 0.276 2.214 -1.030 2.684 -0.481 -2.780
C2 1.219 1.670 -1.899 -2.613 1.447 0.873
C3 1.637 0.211 -1.881 -0.644 3.018 1.688
N4 1.191 -0.466 -0.700 0.501 0.584 -2.428
C5 1.896 -0.204 0.512 0.421 3.423 -2.307
C6 0.113 -1.218 -0.892 -1.878 -2.088 3.486
O7 -0.600 -1.417 -1.858 0.733 0.848 -1.118
C8 -0.331 -1.970 0.390 -0.194 -0.534 1.787
C9 -1.593 -1.349 1.076 2.715 3.581 -5.281
O10 -1.234 0.039 1.437 2.371 -3.280 -0.812
C11 -2.290 0.705 1.891 -2.888 -1.137 1.509
H12 -0.163 1.605 -0.289 -0.472 -0.348 0.880
H13 0.020 3.257 -1.167 -0.195 -0.143 0.228
H14 1.542 2.295 -2.763 0.059 -0.589 0.861
H15 2.664 0.294 -1.982 2.314 -0.743 0.100
H16 1.241 -0.236 -2.703 -1.073 -1.465 -2.328
H17 2.596 0.668 0.340 -1.284 -0.536 0.190
H18 1.264 -0.033 1.294 -1.567 0.694 2.020
H19 2.541 -0.922 0.720 2.661 -3.723 1.098
H20 -0.665 -2.990 0.091 0.526 0.648 0.088
H21 0.450 -2.051 1.200 -0.554 -0.124 -1.020
H22 -2.244 -1.208 0.182 -0.520 -0.501 1.045
H23 -1.938 -1.913 1.841 -1.248 -1.442 2.477
H24 -1.978 1.620 2.244 0.547 2.143 0.745
H25 -3.057 0.816 1.158 -0.673 0.364 -0.886
H26 -2.795 0.154 2.721 0.272 0.383 -0.113

C#CC/C=C\N=[N+]=[N-]

Energy above the relaxed shape: 0.494 eV

atom x y z Fx Fy Fz
C1 -3.101 0.894 0.363 2.827 -0.487 0.752
C2 -1.956 0.679 0.688 0.092 -0.707 -0.174
C3 -0.543 0.309 0.976 -2.081 0.829 -0.404
C4 0.327 0.808 -0.089 0.960 -2.803 0.413
C5 1.221 -0.016 -0.648 1.668 2.583 -3.014
N6 1.401 -1.336 -0.320 0.118 -1.585 0.725
N7 2.268 -2.006 -0.898 -0.510 0.696 -0.421
N8 2.983 -2.706 -1.433 -0.002 0.038 0.339
H9 -4.070 1.124 0.226 -2.515 0.589 -0.510
H10 -0.323 0.774 1.885 0.579 0.914 1.583
H11 -0.427 -0.724 1.168 -0.060 -1.160 -0.164
H12 0.238 1.797 -0.347 0.012 1.948 -0.863
H13 1.868 0.400 -1.530 -1.090 -0.857 1.741

CC(=O)N/C(C)=C\C(F)(F)F

Energy above the relaxed shape: 1.897 eV

atom x y z Fx Fy Fz
C1 1.826 0.282 -1.980 8.661 1.917 -0.099
C2 1.750 0.079 -0.555 -2.364 -0.805 1.315
O3 2.567 -0.165 0.304 0.281 0.259 -0.730
N4 0.383 0.091 -0.354 -0.808 -0.060 1.492
C5 -0.325 -0.172 0.817 -0.147 0.113 0.004
C6 0.453 -0.493 2.057 -0.014 0.010 -0.027
C7 -1.669 -0.143 0.872 0.021 -0.024 0.059
C8 -2.649 0.144 -0.202 -0.007 0.007 -0.006
F9 -3.487 -0.886 -0.392 0.007 0.015 -0.004
F10 -3.416 1.202 0.101 -0.003 -0.008 -0.003
F11 -2.097 0.411 -1.406 0.001 -0.005 0.003
H12 3.170 0.702 -2.001 -3.346 -1.035 -0.120
H13 2.042 -0.530 -2.577 -0.442 -1.928 -1.189
H14 1.502 1.144 -2.429 -1.812 1.621 -0.845
H15 -0.171 0.311 -1.162 -0.019 -0.050 0.114
H16 1.063 -1.380 1.912 0.003 -0.015 0.004
H17 1.135 0.315 2.304 0.003 0.011 0.015
H18 -0.241 -0.653 2.877 0.004 -0.011 0.013
H19 -2.143 -0.353 1.818 -0.017 -0.015 0.005

CC(C)C1=C[C@@H]1F

Energy above the relaxed shape: 0.173 eV

atom x y z Fx Fy Fz
C1 0.041 -1.488 0.809 0.011 0.019 -0.021
C2 -0.649 -0.376 0.018 0.005 -0.021 0.031
C3 -0.890 -0.782 -1.430 0.024 0.003 -0.004
C4 0.158 0.864 0.095 -0.052 -0.069 -0.100
C5 0.854 1.809 -0.481 1.057 1.254 -2.312
C6 0.806 1.832 0.981 0.066 0.068 -0.004
F7 1.939 1.422 1.687 -0.021 0.004 0.000
H8 -0.577 -2.383 0.816 -0.011 -0.014 -0.001
H9 0.228 -1.183 1.837 -0.003 0.006 0.012
H10 0.999 -1.734 0.352 0.004 -0.003 0.003
H11 -1.609 -0.165 0.499 -0.008 0.006 -0.001
H12 -1.385 0.012 -1.987 -0.003 0.007 -0.001
H13 -1.513 -1.675 -1.478 0.008 0.001 0.002
H14 0.059 -1.001 -1.920 -0.019 0.000 0.000
H15 1.285 2.313 -1.459 -1.061 -1.251 2.384
H16 0.293 2.580 1.573 0.005 -0.010 0.012

C/N=C(/CCOC)C(N)=O

Energy above the relaxed shape: 6.037 eV

atom x y z Fx Fy Fz
C1 -1.991 2.194 -0.466 3.918 4.292 5.379
N2 -0.628 1.768 -0.013 -8.547 7.404 6.458
C3 0.053 0.978 -0.508 7.487 -2.901 -3.277
C4 1.393 0.730 0.191 -3.052 -9.909 -4.718
C5 1.187 -0.407 1.240 -4.103 5.962 0.986
O6 0.621 -1.521 0.776 0.805 -0.103 -4.054
C7 0.459 -2.550 1.627 -5.646 1.303 1.497
C8 -0.166 0.623 -1.904 5.466 -14.738 12.165
N9 -0.099 -0.822 -1.990 -0.470 7.320 -8.667
O10 -0.590 1.133 -2.731 -6.838 11.622 -14.698
H11 -2.279 1.670 -1.183 -3.149 -4.979 -5.746
H12 -1.885 3.159 -0.900 0.378 1.089 -0.317
H13 -2.691 2.379 0.351 0.361 -0.772 0.079
H14 1.856 1.512 0.436 3.079 6.219 2.743
H15 2.035 0.235 -0.609 -0.354 0.563 0.737
H16 2.038 -0.492 1.742 3.809 -1.104 2.225
H17 0.441 0.198 1.997 1.247 -1.683 -1.048
H18 -0.072 -3.364 1.107 0.445 0.321 0.369
H19 1.231 -2.840 2.200 3.335 -1.155 1.334
H20 -0.251 -2.035 2.403 0.516 -1.695 -0.562
H21 0.012 -1.224 -1.244 1.560 -6.305 9.422
H22 -0.387 -1.185 -2.862 -0.244 -0.753 -0.308

CN(C)COCO

Energy above the relaxed shape: 1.026 eV

atom x y z Fx Fy Fz
C1 0.777 -1.292 -0.736 2.543 1.041 0.310
N2 0.640 -0.055 0.024 -2.652 0.367 0.245
C3 1.852 0.738 0.099 -2.346 0.293 -2.540
C4 -0.525 0.747 -0.591 4.507 0.916 -0.946
O5 -1.696 0.171 -0.488 -2.812 -2.006 1.179
C6 -2.134 0.036 0.890 -3.131 -3.123 -2.901
O7 -1.555 -0.950 1.610 0.635 -1.566 0.288
H8 1.169 -1.023 -1.743 -0.428 -0.555 0.135
H9 1.561 -1.854 -0.213 -0.085 -0.160 -0.342
H10 -0.093 -1.895 -0.742 -0.985 -0.159 -0.194
H11 2.176 0.933 -0.927 0.092 0.803 -0.226
H12 2.613 0.183 0.458 2.357 -1.897 1.747
H13 1.697 1.620 0.676 -0.065 0.656 0.251
H14 -0.326 0.891 -1.681 0.038 -0.198 0.448
H15 -0.438 1.741 -0.158 -0.249 0.282 0.493
H16 -3.289 -0.150 0.836 2.271 0.216 0.092
H17 -1.940 0.905 1.298 0.745 4.713 2.126
H18 -0.583 -0.871 1.557 -0.435 0.375 -0.169